## Computed conformers of C[C@@H](CF)OC(=O)CS(C)(=O)=O (gas phase, atoms numbered as in the SMILES, hydrogens last, ±0.1 kcal/mol)

conformer: shape | relative energy (kcal/mol)
1: C1-C2-C3-F4 -174°; C1-C2-O5-C6 85°; C2-O5-C6-O7 4°; O5-C6-C8-S9 107°; C6-C8-S9-C10 72° | 0.00
2: C1-C2-C3-F4 51°; C1-C2-O5-C6 84°; C2-O5-C6-O7 -3°; O5-C6-C8-S9 -107°; C6-C8-S9-C10 -71° | 0.58
3: C1-C2-C3-F4 -65°; C1-C2-O5-C6 81°; C2-O5-C6-O7 5°; O5-C6-C8-S9 106°; C6-C8-S9-C10 71° | 0.86
4: C1-C2-C3-F4 -176°; C1-C2-O5-C6 146°; C2-O5-C6-O7 -12°; O5-C6-C8-S9 -83°; C6-C8-S9-C10 -56° | 0.98
5: C1-C2-C3-F4 57°; C1-C2-O5-C6 93°; C2-O5-C6-O7 -5°; O5-C6-C8-S9 -57°; C6-C8-S9-C10 82° | 1.22